Proton affinities (computed, isolated molecules, 298.15 K, ±2 kJ/mol):

CC(=O)OC(C)CN(C)C

| ion formed | atom | proton affinity (kJ/mol) |
| --- | --- | --- |
| CC(=O)OC(C)C[NH+](C)C | N | 990 |

CN(C)c1cc(CO)n[nH]1

| ion formed | atom | proton affinity (kJ/mol) |
| --- | --- | --- |
| CN(C)c1cc(CO)[nH+][nH]1 | N | 972 |
| C[NH+](C)c1cc(CO)n[nH]1 | N | 891 |

O=Cc1cc(C(F)(F)F)no1

| ion formed | atom | proton affinity (kJ/mol) |
| --- | --- | --- |
| O=Cc1cc(C(F)(F)F)[nH+]o1 | N | 779 |
| [OH+]=Cc1cc(C(F)(F)F)no1 | O | 745 |

OB(O)c1nc[nH]n1

| ion formed | atom | proton affinity (kJ/mol) |
| --- | --- | --- |
| OB(O)c1n[nH]c[nH+]1 | N | 941 |
| OB(O)c1nc[nH][nH+]1 | N | 893 |

CC(=O)C1C(=O)OCC1C1CCC1

| ion formed | atom | proton affinity (kJ/mol) |
| --- | --- | --- |
| CC(=O)C1C(=[OH+])OCC1C1CCC1 | O | 863 |
| CC(=[OH+])C1C(=O)OCC1C1CCC1 | O | 857 |
| CC(=O)C1C(=O)[OH+]CC1C1CCC1 | O | 772 |

CCc1cccnc1O

| ion formed | atom | proton affinity (kJ/mol) |
| --- | --- | --- |
| CCc1ccc[nH+]c1O | N | 929 |
| CCc1cccnc1[OH2+] | O | 752 |